## Computed enthalpies of homolysis (isolated molecules, 298.15 K, some bonds left out, machine-learned potential, ±0.4 kcal/mol)

### Sc1cc(Cl)no1

| bond | radicals formed | enthalpy of homolysis (kcal/mol) |
| --- | --- | --- |
| C-S | [SH] + Clc1c[c]on1 | 93.2 |
| S-H | [S]c1cc(Cl)no1 + [H] | 79.2 |

### BrC1CCCCCO1

| bond | radicals formed | enthalpy of homolysis (kcal/mol) |
| --- | --- | --- |
| C-Br | [Br] + [CH]1CCCCCO1 | 69.9 |
| C-H | Br[C]1CCCCCO1 + [H] | 97.1 |
| C-H | BrC1[CH]CCCCO1 + [H] | 98.9 |
| C-H | BrC1C[CH]CCCO1 + [H] | 98.6 |
| C-H | BrC1CC[CH]CCO1 + [H] | 98.7 |
| C-H | BrC1CCC[CH]CO1 + [H] | 98.8 |
| C-H | BrC1CCCC[CH]O1 + [H] | 99.2 |

### BrC1CCCN1

| bond | radicals formed | enthalpy of homolysis (kcal/mol) |
| --- | --- | --- |
| C-Br | [Br] + [CH]1CCCN1 | 69.5 |
| C-H | Br[C]1CCCN1 + [H] | 96.1 |
| C-H | BrC1C[CH]CN1 + [H] | 97.9 |
| C-H | BrC1CC[CH]N1 + [H] | 92.2 |
| N-H | BrC1CCC[N]1 + [H] | 96.9 |

### BrC1CNCS1

| bond | radicals formed | enthalpy of homolysis (kcal/mol) |
| --- | --- | --- |
| C-Br | [Br] + [CH]1CNCS1 | 63.1 |
| C-H | Br[C]1CNCS1 + [H] | 93.7 |
| N-H | BrC1C[N]CS1 + [H] | 95.4 |
| C-H | BrC1CN[CH]S1 + [H] | 91.6 |

### BrC1NCCCS1

| bond | radicals formed | enthalpy of homolysis (kcal/mol) |
| --- | --- | --- |
| C-Br | [Br] + [CH]1NCCCS1 | 63.6 |
| C-H | Br[C]1NCCCS1 + [H] | 93.2 |
| N-H | BrC1[N]CCCS1 + [H] | 96.7 |
| C-H | BrC1NC[CH]CS1 + [H] | 99.9 |
| C-H | BrC1NCC[CH]S1 + [H] | 94.4 |

### BrCc1ccccn1

| bond | radicals formed | enthalpy of homolysis (kcal/mol) |
| --- | --- | --- |
| C-Br | [Br] + [CH2]c1ccccn1 | 59.1 |
| C-C | [CH2]Br + [c]1ccccn1 | 98.3 |
| C-H | Br[CH]c1ccccn1 + [H] | 88.6 |
| C-H | BrCc1[c]cccn1 + [H] | 113.3 |
| C-H | BrCc1c[c]ccn1 + [H] | 112.3 |
| C-H | BrCc1cc[c]cn1 + [H] | 113.7 |
| C-H | BrCc1ccc[c]n1 + [H] | 107.7 |

### BrCc1cnno1

| bond | radicals formed | enthalpy of homolysis (kcal/mol) |
| --- | --- | --- |
| C-Br | [Br] + [CH2]c1cnno1 | 55.7 |
| C-H | Br[CH]c1cnno1 + [H] | 88.0 |
| C-H | BrCc1[c]nno1 + [H] | 122.1 |

### BrCc1nc[nH]n1

| bond | radicals formed | enthalpy of homolysis (kcal/mol) |
| --- | --- | --- |
| C-Br | [Br] + [CH2]c1nc[nH]n1 | 59.9 |
| C-C | [CH2]Br + [c]1nc[nH]n1 | 109.5 |
| C-H | Br[CH]c1nc[nH]n1 + [H] | 91.7 |
| C-H | BrCc1n[c][nH]n1 + [H] | 118.5 |
| N-H | BrCC1=N[N]C=N1 + [H] | 107.3 |